## Bonds broken and formed, computed (gas phase, 298.15 K, bond dissociation enthalpies in kJ/mol, machine-learned potential, ±2 kJ/mol)

CP(C)(=O)Cc1ccc(Cl)cc1 + chlorine (ClCl) -> hydrogen chloride (Cl) + CP(C)(=O)C(Cl)c1ccc(Cl)cc1; broken H-C in CP(C)(=O)Cc1ccc(Cl)cc1 371.7, Cl-Cl in chlorine (ClCl) 242.0; formed H-Cl in hydrogen chloride (Cl) 431.1, C-Cl in CP(C)(=O)C(Cl)c1ccc(Cl)cc1 293.4; ΔH 613.7 - 724.5 = -110.8 kJ/mol